# Reaction thermochemistry (calculated, gas phase, 298.15 K, ±3 kJ/mol)

reaction,type,ΔH (kJ/mol)
COC(=O)c1ncsn1 + nitric acid (O[N+](=O)[O-]) ⇌ COC(=O)c1nsc([N+](=O)[O-])n1 + water (O),nitration of the aromatic ring with nitric acid,-82.6
COC(=O)c1ncsn1 + water (O) ⇌ methanol (CO) + O=C(O)c1ncsn1,hydrolysis of the C(=O)-O bond,20.1
COC(=O)c1ncsn1 + chlorine (ClCl) ⇌ COC(=O)c1nsc(Cl)n1 + hydrogen chloride (Cl),chlorination of the aromatic ring,-109.3
COC(=O)c1ncsn1 + chlorine (ClCl) ⇌ O=C(OCCl)c1ncsn1 + hydrogen chloride (Cl),chlorination of a saturated carbon,-115.5
COC(=O)c1nn[nH]n1 + chlorine (ClCl) ⇌ O=C(OCCl)c1nn[nH]n1 + hydrogen chloride (Cl),chlorination of a saturated carbon,-114.2
COC(=O)c1nn[nH]n1 + water (O) ⇌ methanol (CO) + O=C(O)c1nn[nH]n1,hydrolysis of the C(=O)-O bond,23.1
COC(=O)c1nnc(C)o1 + water (O) ⇌ methanol (CO) + Cc1nnc(C(=O)O)o1,hydrolysis of the C(=O)-O bond,19.7
COC(=O)c1nnc(C)o1 + chlorine (ClCl) ⇌ Cc1nnc(C(=O)OCCl)o1 + hydrogen chloride (Cl),chlorination of a saturated carbon,-113.4
COC(=O)c1nnc(C)o1 + chlorine (ClCl) ⇌ COC(=O)c1nnc(CCl)o1 + hydrogen chloride (Cl),chlorination of a saturated carbon,-93.2
COC(=O)c1nnc(C)o1 + methane (C) ⇌ methyl formate (COC=O) + Cc1nnc(C)o1,exchange of groups with methane,-3.4
COC(=O)c1nnc(F)c(C(F)(F)[N+](=O)[O-])c1CNC=O + hydrogen peroxide (OO) ⇌ COC(=O)c1nnc(F)c(C(F)(F)[N+](=O)[O-])c1CNC(=O)O + water (O),oxidation of the C(=O)-H group with hydrogen peroxide,-349.2
COC(=O)c1nnc(F)c(C(F)(F)[N+](=O)[O-])c1CNC=O + 3 hydrogen ([H][H]) ⇌ COC(=O)c1nnc(F)c(C(N)(F)F)c1CNC=O + 2 water (O),reduction of the nitro group with hydrogen,-525.1
COC(=O)c1nnc(F)c(C(F)(F)[N+](=O)[O-])c1CNC=O + methane (C) ⇌ CNC=O + COC(=O)c1nnc(F)c(C(F)(F)[N+](=O)[O-])c1C,exchange of groups with methane,17.3
COC(=O)c1nnc(F)c(C(F)(F)[N+](=O)[O-])c1CNC=O + chlorine (ClCl) ⇌ O=CNCc1c(C(=O)OCCl)nnc(F)c1C(F)(F)[N+](=O)[O-] + hydrogen chloride (Cl),chlorination of a saturated carbon,-113.5
COC(=O)c1nnco1 + nitric acid (O[N+](=O)[O-]) ⇌ COC(=O)c1nnc([N+](=O)[O-])o1 + water (O),nitration of the aromatic ring with nitric acid,-59.2
COC(=O)c1nnco1 + chlorine (ClCl) ⇌ COC(=O)c1nnc(Cl)o1 + hydrogen chloride (Cl),chlorination of the aromatic ring,-100.8
COC(=O)c1nnco1 + methane (C) ⇌ methyl formate (COC=O) + Cc1nnco1,exchange of groups with methane,-6.4
COC(=O)c1nnco1 + chlorine (ClCl) ⇌ O=C(OCCl)c1nnco1 + hydrogen chloride (Cl),chlorination of a saturated carbon,-112.5
COC(=O)c1nnnc(OC)c1NC(=O)Nc1nscc1Br + chlorine (ClCl) ⇌ COC(=O)c1nnnc(OC)c1NC(=O)Nc1nsc(Cl)c1Br + hydrogen chloride (Cl),chlorination of the aromatic ring,-97.3
COC(=O)c1nnnc(OC)c1NC(=O)Nc1nscc1Br + water (O) ⇌ methanol (CO) + COc1nnnc(C(=O)O)c1NC(=O)Nc1nscc1Br,hydrolysis of the C(=O)-O bond,28.4
COC(=O)c1nnnc(OC)c1NC(=O)Nc1nscc1Br + hydrogen chloride (Cl) ⇌ COC(=O)c1nnnc(OC)c1NC(=O)Nc1nscc1Cl + hydrogen bromide (Br),exchange of bromine for chlorine,12.7
COC(=O)c1nnnc(OC)c1NC(=O)Nc1nscc1Br + methane (C) ⇌ methyl formate (COC=O) + COc1nnnc(C)c1NC(=O)Nc1nscc1Br,exchange of groups with methane,9.4
COC(=O)c1nnnc2cc(SC)c(C(F)(F)F)cc12 + nitric acid (O[N+](=O)[O-]) ⇌ COC(=O)c1nnnc2c([N+](=O)[O-])c(SC)c(C(F)(F)F)cc12 + water (O),nitration of the aromatic ring with nitric acid,-71.8
COC(=O)c1nnnc2cc(SC)c(C(F)(F)F)cc12 + methane (C) ⇌ COC(=O)c1nnnc2cc(SC)c(C)cc12 + fluoroform (FC(F)F),exchange of groups with methane,-5.8
COC(=O)c1nnnc2cc(SC)c(C(F)(F)F)cc12 + chlorine (ClCl) ⇌ COC(=O)c1nnnc2cc(SCCl)c(C(F)(F)F)cc12 + hydrogen chloride (Cl),chlorination of a saturated carbon,-103.2
COC(=O)c1nnnc2cc(SC)c(C(F)(F)F)cc12 + hydrogen peroxide (OO) ⇌ COC(=O)c1nnnc2cc(S(C)=O)c(C(F)(F)F)cc12 + water (O),oxidation of the sulfur atom with hydrogen peroxide,-199.3
COC(=O)c1nnno1 + water (O) ⇌ methanol (CO) + O=C(O)c1nnno1,hydrolysis of the C(=O)-O bond,26.0
COC(=O)c1nnno1 + methane (C) ⇌ methyl formate (COC=O) + Cc1nnno1,exchange of groups with methane,-18.9
COC(=O)c1nnno1 + chlorine (ClCl) ⇌ O=C(OCCl)c1nnno1 + hydrogen chloride (Cl),chlorination of a saturated carbon,-110.0